# Computed bond lengths and angles (gas phase, atoms numbered as in the SMILES, hydrogens last)

## C=CC(CS)(OC)OC

bond: length (Å)
- C1=C2: 1.330
- C2-C3: 1.506
- C3-C4: 1.531
- C4-S5: 1.809
- C3-O6: 1.410
- O6-C7: 1.418
- C3-O8: 1.406
- O8-C9: 1.419
- C1-H10: 1.079
- C1-H11: 1.081
- C2-H12: 1.082
- C4-H13: 1.088
- C4-H14: 1.087
- S5-H15: 1.337
- C7-H16: 1.091
- C7-H17: 1.086
- C7-H18: 1.090
- C9-H19: 1.090
- C9-H20: 1.091
- C9-H21: 1.085

angle: value (degrees)
- C1-C2-C3: 124.8
- C2-C3-C4: 111.7
- C2-C3-O6: 107.0
- C2-C3-O8: 111.4
- C4-C3-O6: 110.1
- C4-C3-O8: 105.3
- O6-C3-O8: 111.4
- C3-C4-S5: 115.9
- C3-O6-C7: 115.3
- C3-O8-C9: 114.4

## C1C[C@@H]2C[C@@H]3CCSC[C@@]23NCS1

bond: length (Å)
- C1-C2: 1.526
- C2-C3: 1.521
- C3-C4: 1.556
- C4-C5: 1.533
- C5-C6: 1.509
- C6-C7: 1.534
- C7-S8: 1.826
- S8-C9: 1.825
- C9-C10: 1.525
- C10-N11: 1.462
- N11-C12: 1.455
- C12-S13: 1.804
- S13-C1: 1.806
- C10-C3: 1.564
- C10-C5: 1.544
- C1-H14: 1.090
- C1-H15: 1.093
- C2-H16: 1.090
- C2-H17: 1.093
- C3-H18: 1.094
- C4-H19: 1.088
- C4-H20: 1.088
- C5-H21: 1.096
- C6-H22: 1.092
- C6-H23: 1.091
- C7-H24: 1.089
- C7-H25: 1.091
- C9-H26: 1.090
- C9-H27: 1.089
- N11-H28: 1.012
- C12-H29: 1.093
- C12-H30: 1.089

angle: value (degrees)
- C2-C1-S13: 112.8
- C1-C2-C3: 115.1
- C2-C3-C4: 117.9
- C2-C3-C10: 123.2
- C4-C3-C10: 87.4
- C3-C4-C5: 86.5
- C4-C5-C6: 131.2
- C4-C5-C10: 88.9
- C6-C5-C10: 115.9
- C5-C6-C7: 106.4
- C6-C7-S8: 115.6
- C7-S8-C9: 102.3
- S8-C9-C10: 107.9
- C9-C10-N11: 114.3

## C1C[C@@H]2C[C@H]3CCSC[C@@]23NCS1

bond: length (Å)
- C1-C2: 1.545
- C2-C3: 1.517
- C3-C4: 1.548
- C4-C5: 1.546
- C5-C6: 1.521
- C6-C7: 1.524
- C7-S8: 1.820
- S8-C9: 1.813
- C9-C10: 1.517
- C10-N11: 1.446
- N11-C12: 1.440
- C12-S13: 1.832
- S13-C1: 1.809
- C10-C3: 1.573
- C10-C5: 1.548
- C1-H14: 1.089
- C1-H15: 1.090
- C2-H16: 1.092
- C2-H17: 1.094
- C3-H18: 1.090
- C4-H19: 1.089
- C4-H20: 1.090
- C5-H21: 1.093
- C6-H22: 1.093
- C6-H23: 1.092
- C7-H24: 1.090
- C7-H25: 1.088
- C9-H26: 1.089
- C9-H27: 1.090
- N11-H28: 1.010
- C12-H29: 1.088
- C12-H30: 1.090

angle: value (degrees)
- C2-C1-S13: 116.4
- C1-C2-C3: 114.9
- C2-C3-C4: 113.5
- C2-C3-C10: 113.2
- C4-C3-C10: 88.3
- C3-C4-C5: 89.8
- C4-C5-C6: 120.1
- C4-C5-C10: 89.3
- C6-C5-C10: 116.1
- C5-C6-C7: 110.2
- C6-C7-S8: 111.8
- C7-S8-C9: 99.6
- S8-C9-C10: 112.9
- C9-C10-N11: 111.8

## NS(=O)(=O)[C@@H]1OCNC[C@@H](Br)[C@@]1(O)NO

bond: length (Å)
- N1-S2: 1.636
- S2=O3: 1.434
- S2=O4: 1.424
- S2-C5: 1.809
- C5-O6: 1.391
- O6-C7: 1.436
- C7-N8: 1.424
- N8-C9: 1.450
- C9-C10: 1.529
- C10-Br11: 1.961
- C10-C12: 1.541
- C12-O13: 1.395
- C12-N14: 1.463
- N14-O15: 1.432
- C12-C5: 1.551
- N1-H16: 1.010
- N1-H17: 1.010
- C5-H18: 1.094
- C7-H19: 1.088
- C7-H20: 1.091
- N8-H21: 1.009
- C9-H22: 1.089
- C9-H23: 1.091
- C10-H24: 1.086
- O13-H25: 0.969
- N14-H26: 1.016
- O15-H27: 0.960

angle: value (degrees)
- N1-S2-O3: 111.2
- N1-S2-O4: 105.8
- N1-S2-C5: 103.2
- O3-S2-O4: 121.0
- O3-S2-C5: 106.3
- O4-S2-C5: 107.9
- S2-C5-O6: 102.9
- S2-C5-C12: 113.4
- O6-C5-C12: 109.2
- C5-O6-C7: 115.6
- O6-C7-N8: 114.4
- C7-N8-C9: 115.9
- N8-C9-C10: 115.1
- C9-C10-Br11: 108.3

## NN[C@@H]1C[C@@H](S(N)(=O)=O)C[C@]2(C(F)F)CCOCC[C@@H]12

bond: length (Å)
- N1-N2: 1.430
- N2-C3: 1.461
- C3-C4: 1.540
- C4-C5: 1.531
- C5-S6: 1.775
- S6-N7: 1.648
- S6=O8: 1.430
- S6=O9: 1.430
- C5-C10: 1.517
- C10-C11: 1.546
- C11-C12: 1.526
- C12-F13: 1.365
- C12-F14: 1.365
- C11-C15: 1.541
- C15-C16: 1.525
- C16-O17: 1.416
- O17-C18: 1.420
- C18-C19: 1.520
- C19-C20: 1.531
- C20-C3: 1.537
- C20-C11: 1.562
- N1-H21: 1.010
- N1-H22: 1.014
- N2-H23: 1.013
- C3-H24: 1.091
- C4-H25: 1.089
- C4-H26: 1.092
- C5-H27: 1.092
- N7-H28: 1.010
- N7-H29: 1.010
- C10-H30: 1.089
- C10-H31: 1.090
- C12-H32: 1.086
- C15-H33: 1.091
- C15-H34: 1.094
- C16-H35: 1.094
- C16-H36: 1.090
- C18-H37: 1.096
- C18-H38: 1.089
- C19-H39: 1.090
- C19-H40: 1.089
- C20-H41: 1.095

angle: value (degrees)
- N1-N2-C3: 111.5
- N2-C3-C4: 112.2
- N2-C3-C20: 111.8
- C4-C3-C20: 110.6
- C3-C4-C5: 111.6
- C4-C5-S6: 108.8
- C4-C5-C10: 110.3
- S6-C5-C10: 112.4
- C5-S6-N7: 103.0
- C5-S6-O8: 107.5
- C5-S6-O9: 108.4
- N7-S6-O8: 107.5
- N7-S6-O9: 107.8
- O8-S6-O9: 121.3

## C#Cc1ccc(SC)s1

bond: length (Å)
- C1#C2: 1.208
- C2-C3: 1.416
- C3:C4: 1.375
- C4:C5: 1.415
- C5:C6: 1.372
- C6-S7: 1.747
- S7-C8: 1.810
- C6:S9: 1.722
- S9:C3: 1.723
- C1-H10: 1.061
- C4-H11: 1.079
- C5-H12: 1.079
- C8-H13: 1.088
- C8-H14: 1.086
- C8-H15: 1.086

angle: value (degrees)
- C1-C2-C3: 179.3
- C2-C3-C4: 127.8
- C2-C3-S9: 121.1
- C4-C3-S9: 111.1
- C3-C4-C5: 112.7
- C4-C5-C6: 112.9
- C5-C6-S7: 127.6
- C5-C6-S9: 111.2
- S7-C6-S9: 121.2
- C6-S7-C8: 100.2
- C6-S9-C3: 92.1